Geometry (computed, isolated molecules, Å, at the energy minimum)

**C=C[C@H](CC#N)C[C@@H](C=C)C1CC1, C12H17N**

Rotational constants (GHz): 0.990, 0.514, 0.449

30
C12H17N
C -2.798 -0.331 2.883
C -2.135 0.436 2.020
C -0.771 0.119 1.487
C 0.228 1.231 1.859
C -0.034 2.471 1.127
N -0.261 3.425 0.514
C -0.836 -0.111 -0.025
C 0.511 -0.380 -0.704
C 1.198 -1.572 -0.109
C 2.418 -1.559 0.426
C 0.302 -0.563 -2.190
C 1.420 -0.240 -3.133
C 0.212 0.657 -3.060
H -3.787 -0.066 3.229
H -2.368 -1.249 3.262
H -2.592 1.350 1.652
H -0.408 -0.790 1.972
H 1.246 0.913 1.636
H 0.173 1.440 2.927
H -1.502 -0.957 -0.210
H -1.295 0.759 -0.502
H 1.161 0.492 -0.576
H 0.642 -2.506 -0.139
H 3.002 -0.647 0.463
H 2.871 -2.454 0.827
H -0.333 -1.399 -2.460
H 2.341 0.122 -2.698
H 1.545 -0.854 -4.012
H -0.478 0.647 -3.890
H 0.328 1.616 -2.575

**Cc1ccc(C(=O)CS(C)(=O)=O)cc1, C10H12O3S**

Rotational constants (GHz): 1.488, 0.322, 0.285

26
C10H12O3S
C -2.030 2.260 -3.255
C -1.485 1.352 -2.192
C -1.539 -0.037 -2.351
C -1.060 -0.883 -1.368
C -0.525 -0.358 -0.187
C -0.025 -1.309 0.831
O 0.148 -2.488 0.583
C 0.268 -0.820 2.240
S 1.989 -0.411 2.486
C 2.831 -1.941 2.248
O 2.132 -0.021 3.856
O 2.377 0.488 1.438
C -0.465 1.025 -0.021
C -0.935 1.867 -1.021
H -1.764 1.903 -4.249
H -3.119 2.300 -3.202
H -1.652 3.273 -3.140
H -1.957 -0.451 -3.259
H -1.091 -1.956 -1.491
H 0.024 -1.610 2.946
H -0.261 0.091 2.511
H 2.625 -2.317 1.251
H 2.508 -2.645 3.009
H 3.887 -1.706 2.366
H -0.014 1.455 0.861
H -0.868 2.938 -0.890

**CCCC(=O)C(=O)CC(=O)OC, C8H12O4**

Rotational constants (GHz): 1.357, 0.638, 0.529

24
C8H12O4
C 0.585 1.744 -1.926
C -0.919 1.553 -1.794
C -1.455 2.007 -0.428
C -0.963 1.100 0.656
O -0.089 1.369 1.452
C -1.635 -0.278 0.766
O -2.725 -0.474 0.285
C -0.874 -1.315 1.556
C 0.448 -1.585 0.886
O 0.707 -1.256 -0.245
O 1.283 -2.250 1.684
C 2.557 -2.547 1.095
H 1.123 1.169 -1.174
H 0.930 1.414 -2.904
H 0.853 2.794 -1.808
H -1.179 0.505 -1.953
H -1.437 2.125 -2.564
H -2.544 1.974 -0.434
H -1.118 3.018 -0.201
H -0.692 -0.964 2.570
H -1.458 -2.233 1.594
H 3.102 -3.102 1.849
H 2.425 -3.142 0.195
H 3.074 -1.626 0.844